# Conformers of N[C@H](C=O)/C=C/C(F)(F)F, computed (isolated molecules, atoms numbered as in the SMILES, hydrogens last, machine-learned potential, ±0.004 eV)

conformer: shape | ΔE (eV)
1: H11-N1-C2-C3 -22°; N1-C2-C3-O4 12°; N1-C2-C5-C6 5°; C5-C6-C7-F8 121° | 0.000
2: H11-N1-C2-C3 -27°; N1-C2-C3-O4 12°; N1-C2-C5-C6 -135°; C5-C6-C7-F8 2° | 0.032
3: H11-N1-C2-C3 151°; N1-C2-C3-O4 -14°; N1-C2-C5-C6 -123°; C5-C6-C7-F8 -118° | 0.044
4: H11-N1-C2-C3 -67°; N1-C2-C3-O4 143°; N1-C2-C5-C6 12°; C5-C6-C7-F8 -125° | 0.050
5: H11-N1-C2-C3 54°; N1-C2-C3-O4 -4°; N1-C2-C5-C6 -139°; C5-C6-C7-F8 1° | 0.072